Computed electron affinities of radicals (gas phase, 298.15 K, ±0.019 eV):

radical,anion,electron affinity (eV)
[NH]CCC1CCC1,[NH-]CCC1CCC1,0.747
CSCC(=N)[O],CSCC(=N)[O-],3.114